## Bond dissociation enthalpies (computed, isolated molecules, 298.15 K, from a machine-learned potential, ±0.02 eV)

### CSC1COC(N)C1

bond: radicals formed, bond dissociation enthalpy (eV)
- N-H: CSC1COC([NH])C1 + [H], 4.454
- C-H: CSC1[CH]C(N)OC1 + [H], 4.283
- C-H: CSC1CO[C](N)C1 + [H], 4.086
- C-H: [CH2]SC1COC(N)C1 + [H], 4.068
- C-H: CS[C]1COC(N)C1 + [H], 3.980
- C-H: CSC1[CH]OC(N)C1 + [H], 3.960
- C-N: CSC1C[CH]OC1 + [NH2], 3.824
- C-S: [CH3] + NC1CC([S])CO1, 3.215
- C-S: C[S] + NC1C[CH]CO1, 3.073

### CSC1COC(NC(C)=O)C1

- N-H: CSC1COC([N]C(C)=O)C1 + [H], 4.650
- C-H: [CH2]C(=O)NC1CC(SC)CO1 + [H], 4.277
- C-H: CSC1[CH]C(NC(C)=O)OC1 + [H], 4.236
- C-N: CSC1COC([NH])C1 + C[C]=O, 4.154
- C-N: CSC1C[CH]OC1 + CC([NH])=O, 4.111
- C-H: [CH2]SC1COC(NC(C)=O)C1 + [H], 4.070
- C-H: CSC1CO[C](NC(C)=O)C1 + [H], 4.049
- C-H: CS[C]1COC(NC(C)=O)C1 + [H], 4.001
- C-H: CSC1[CH]OC(NC(C)=O)C1 + [H], 3.959
- C-C: CSC1COC(N[C]=O)C1 + [CH3], 3.800
- C-S: [CH3] + CC(=O)NC1CC([S])CO1, 3.185
- C-S: C[S] + CC(=O)NC1C[CH]CO1, 3.093